## Heats of reaction, computed (isolated molecules, 298.15 K, from a machine-learned potential, ±3 kJ/mol)

reaction	type	ΔH (kJ/mol)
CC(C)c1cscc1S(C)(=O)=O + ClCl (chlorine) -> CC(C)c1cscc1S(=O)(=O)CCl + Cl (hydrogen chloride)	chlorination of a saturated carbon	-96.8
CC(C)c1cscc1S(C)(=O)=O + ClCl (chlorine) -> CC(C)c1csc(Cl)c1S(C)(=O)=O + Cl (hydrogen chloride)	chlorination of the aromatic ring	-89.9
CC(C)c1cscc1S(C)(=O)=O + O[N+](=O)[O-] (nitric acid) -> CC(C)c1c(S(C)(=O)=O)csc1[N+](=O)[O-] + O (water)	nitration of the aromatic ring with nitric acid	-91.1
CC(C)c1cscc1S(C)(=O)=O + O[N+](=O)[O-] (nitric acid) -> CC(C)c1csc([N+](=O)[O-])c1S(C)(=O)=O + O (water)	nitration of the aromatic ring with nitric acid	-73.5
CC(C)c1cscc1S(C)(=O)=O + C (methane) -> CCC (propane) + Cc1cscc1S(C)(=O)=O	exchange of groups with methane	15.5
CC(C)c1cscc1S(C)(=O)=O + ClCl (chlorine) -> CC(C)c1c(S(C)(=O)=O)csc1Cl + Cl (hydrogen chloride)	chlorination of the aromatic ring	-101.0
CC(C)c1cscc1S(C)(=O)=O + ClCl (chlorine) -> CC(C)(Cl)c1cscc1S(C)(=O)=O + Cl (hydrogen chloride)	chlorination of a saturated carbon	-118.0
CCc1ccsc1 + ClCl (chlorine) -> CCc1cscc1Cl + Cl (hydrogen chloride)	chlorination of the aromatic ring	-120.7
CCc1ccsc1 + ClCl (chlorine) -> ClCCc1ccsc1 + Cl (hydrogen chloride)	chlorination of a saturated carbon	-120.4
CCc1ccsc1 + C (methane) -> CC (ethane) + Cc1ccsc1	exchange of groups with methane	10.2
CCc1ccsc1 + O[N+](=O)[O-] (nitric acid) -> CCc1cscc1[N+](=O)[O-] + O (water)	nitration of the aromatic ring with nitric acid	-120.4
CCc1ccsc1 + O[N+](=O)[O-] (nitric acid) -> CCc1ccsc1[N+](=O)[O-] + O (water)	nitration of the aromatic ring with nitric acid	-113.5
CCc1ccsc1 + ClCl (chlorine) -> CC(Cl)c1ccsc1 + Cl (hydrogen chloride)	chlorination of a saturated carbon	-126.8
CCc1ccsc1 + ClCl (chlorine) -> CCc1ccsc1Cl + Cl (hydrogen chloride)	chlorination of the aromatic ring	-109.9
CCc1cscc1-c1ccccc1 + O[N+](=O)[O-] (nitric acid) -> CCc1cscc1-c1ccccc1[N+](=O)[O-] + O (water)	nitration of the aromatic ring with nitric acid	-113.2
CCc1cscc1-c1ccccc1 + ClCl (chlorine) -> CCc1csc(Cl)c1-c1ccccc1 + Cl (hydrogen chloride)	chlorination of the aromatic ring	-107.8
CCc1cscc1-c1ccccc1 + O[N+](=O)[O-] (nitric acid) -> CCc1csc([N+](=O)[O-])c1-c1ccccc1 + O (water)	nitration of the aromatic ring with nitric acid	-104.2
CCc1cscc1-c1ccccc1 + C (methane) -> CC (ethane) + Cc1cscc1-c1ccccc1	exchange of groups with methane	10.9
CCc1cscc1-c1ccccc1 + ClCl (chlorine) -> CC(Cl)c1cscc1-c1ccccc1 + Cl (hydrogen chloride)	chlorination of a saturated carbon	-127.1
CCc1cscc1-c1ccccc1 + ClCl (chlorine) -> CCc1cscc1-c1ccccc1Cl + Cl (hydrogen chloride)	chlorination of the aromatic ring	-121.5
CCc1cscc1-c1ccccc1 + ClCl (chlorine) -> ClCCc1cscc1-c1ccccc1 + Cl (hydrogen chloride)	chlorination of a saturated carbon	-121.7